**Bond dissociation enthalpies of C#CCc1ccc(-c2ccc(Cl)cc2)o1 (computed, isolated molecules, 298.15 K, ±0.6 kcal/mol)**

| bond | radicals formed | bond dissociation enthalpy (kcal/mol) |
| --- | --- | --- |
| C-H | [C]#CCc1ccc(-c2ccc(Cl)cc2)o1 + [H] | 133.6 |
| C-C | C#CCc1cc[c]o1 + Clc1cc[c]cc1 | 128.5 |
| C-H | C#CCc1[c]cc(-c2ccc(Cl)cc2)o1 + [H] | 120.8 |
| C-H | C#CCc1c[c]c(-c2ccc(Cl)cc2)o1 + [H] | 119.6 |
| C-H | C#CCc1ccc(-c2c[c]c(Cl)cc2)o1 + [H] | 114.5 |
| C-H | C#CCc1ccc(-c2[c]cc(Cl)cc2)o1 + [H] | 113.0 |
| C-C | [C]#C + [CH2]c1ccc(-c2ccc(Cl)cc2)o1 | 106.6 |
| C-C | C#C[CH2] + Clc1ccc(-c2cc[c]o2)cc1 | 100.2 |
| C-Cl | C#CCc1ccc(-c2cc[c]cc2)o1 + [Cl] | 97.3 |
| C-H | C#C[CH]c1ccc(-c2ccc(Cl)cc2)o1 + [H] | 76.1 |